## Calculated conformers (gas phase, atoms numbered as in the SMILES, hydrogens last, ±0.4 kJ/mol)

### Clc1ccc(/C=C\C=C/C2CCC2)cc1

{"conformer": "1", "shape": "C4-C5-C6-C7 39°; C6-C7-C8-C9 -171°; C8-C9-C10-C11 -132°", "relative_energy_kj_per_mol": 0.0}
{"conformer": "2", "shape": "C4-C5-C6-C7 40°; C6-C7-C8-C9 54°; C8-C9-C10-C11 -121°", "relative_energy_kj_per_mol": 5.6}
{"conformer": "3", "shape": "C4-C5-C6-C7 142°; C6-C7-C8-C9 175°; C8-C9-C10-C11 179°", "relative_energy_kj_per_mol": 7.5}

### Clc1ccc(/C=C\C=C\C2CCC2)cc1

{"conformer": "1", "shape": "C4-C5-C6-C7 41°; C6-C7-C8-C9 -176°; C8-C9-C10-C11 128°", "relative_energy_kj_per_mol": 0.0}
{"conformer": "2", "shape": "C4-C5-C6-C7 141°; C6-C7-C8-C9 173°; C8-C9-C10-C11 -43°", "relative_energy_kj_per_mol": 7.2}

### Clc1ccc(/C=C/C=C/c2ccccc2)cc1

{"conformer": "1", "shape": "C4-C5-C6-C7 180°; C6-C7-C8-C9 -180°; C8-C9-C10-C11 -179°", "relative_energy_kj_per_mol": 0.0}
{"conformer": "2", "shape": "C4-C5-C6-C7 -166°; C6-C7-C8-C9 28°; C8-C9-C10-C11 13°", "relative_energy_kj_per_mol": 14.1}